Reaction thermochemistry (computed, isolated molecules, 298.15 K, from a machine-learned potential, ±0.9 kcal/mol)

{"reaction": "COC(=O)c1cccc(NC(=O)CN)c1 + O -> CO + NCC(=O)Nc1cccc(C(=O)O)c1", "type": "hydrolysis of the C(=O)-O bond", "delta_h_kcal_per_mol": 4.9}
{"reaction": "COC(=O)c1cccc(NC(=O)CN)c1 + C -> CCN + COC(=O)c1cccc(NC=O)c1", "type": "exchange of groups with methane", "delta_h_kcal_per_mol": 11.3}
{"reaction": "COC(=O)c1cccc(NC(=O)CN)c1 + ClCl -> COC(=O)c1cccc(NC(=O)C(N)Cl)c1 + Cl", "type": "chlorination of a saturated carbon", "delta_h_kcal_per_mol": -28.5}
{"reaction": "COC(=O)c1cccc(NC(=O)CN)c1 + ClCl -> COC(=O)c1cc(Cl)cc(NC(=O)CN)c1 + Cl", "type": "chlorination of the aromatic ring", "delta_h_kcal_per_mol": -28.9}
{"reaction": "COC(=O)c1cccc(NC(=O)CN)c1 + O[N+](=O)[O-] -> COC(=O)c1cc(NC(=O)CN)ccc1[N+](=O)[O-] + O", "type": "nitration of the aromatic ring with nitric acid", "delta_h_kcal_per_mol": -24.4}
{"reaction": "COC(=O)c1cccc(NC(=O)CN)c1 + O[N+](=O)[O-] -> COC(=O)c1cc(NC(=O)CN)cc([N+](=O)[O-])c1 + O", "type": "nitration of the aromatic ring with nitric acid", "delta_h_kcal_per_mol": -29.1}
{"reaction": "COC(=O)c1cccc(NC(=O)CN)c1 + C -> CN + COC(=O)c1cccc(NC(C)=O)c1", "type": "exchange of groups with methane", "delta_h_kcal_per_mol": 7.1}
{"reaction": "COC(=O)c1cccc(NC(=O)CN)c1 + O -> COC(=O)c1cccc(N)c1 + NCC(=O)O", "type": "hydrolysis of the C(=O)-N bond", "delta_h_kcal_per_mol": 4.3}
{"reaction": "COC(=O)c1cccc(NC(=O)CNC(C)=O)c1 + O[N+](=O)[O-] -> COC(=O)c1cc(NC(=O)CNC(C)=O)ccc1[N+](=O)[O-] + O", "type": "nitration of the aromatic ring with nitric acid", "delta_h_kcal_per_mol": -24.6}
{"reaction": "COC(=O)c1cccc(NC(=O)CNC(C)=O)c1 + ClCl -> COC(=O)c1cc(NC(=O)CNC(C)=O)ccc1Cl + Cl", "type": "chlorination of the aromatic ring", "delta_h_kcal_per_mol": -24.0}
{"reaction": "COC(=O)c1cccc(NC(=O)CNC(C)=O)c1 + O -> CC(=O)NCC(=O)Nc1cccc(C(=O)O)c1 + CO", "type": "hydrolysis of the C(=O)-O bond", "delta_h_kcal_per_mol": 4.9}
{"reaction": "COC(=O)c1cccc(NC(=O)CNC(C)=O)c1 + ClCl -> COC(=O)c1cccc(NC(=O)C(Cl)NC(C)=O)c1 + Cl", "type": "chlorination of a saturated carbon", "delta_h_kcal_per_mol": -26.4}
{"reaction": "COC(=O)c1cccc(NC(=O)CNC(C)=O)c1 + O -> CC(=O)NCC(=O)O + COC(=O)c1cccc(N)c1", "type": "hydrolysis of the C(=O)-N bond", "delta_h_kcal_per_mol": 4.4}
{"reaction": "COC(=O)c1cccc(NC(=O)CNC(C)=O)c1 + C -> CNC(C)=O + COC(=O)c1cccc(NC(C)=O)c1", "type": "exchange of groups with methane", "delta_h_kcal_per_mol": 6.7}
{"reaction": "COC(=O)c1cccc(NC(=O)CNC(C)=O)c1 + ClCl -> COC(=O)c1cccc(NC(=O)CNC(=O)CCl)c1 + Cl", "type": "chlorination of a saturated carbon", "delta_h_kcal_per_mol": -26.1}
{"reaction": "COC(=O)c1cccc(NC(=O)CNC(C)=O)c1 + ClCl -> COC(=O)c1cccc(NC(=O)CNC(C)=O)c1Cl + Cl", "type": "chlorination of the aromatic ring", "delta_h_kcal_per_mol": -22.7}
{"reaction": "COC(=O)c1cccc(NC(=O)CSC)c1 + C -> COC(=O)c1cccc(NC(C)=O)c1 + CSC", "type": "exchange of groups with methane", "delta_h_kcal_per_mol": 4.9}
{"reaction": "COC(=O)c1cccc(NC(=O)CSC)c1 + ClCl -> COC(=O)c1ccc(Cl)c(NC(=O)CSC)c1 + Cl", "type": "chlorination of the aromatic ring", "delta_h_kcal_per_mol": -28.7}
{"reaction": "COC(=O)c1cccc(NC(=O)CSC)c1 + O -> CO + CSCC(=O)Nc1cccc(C(=O)O)c1", "type": "hydrolysis of the C(=O)-O bond", "delta_h_kcal_per_mol": 5.0}
{"reaction": "COC(=O)c1cccc(NC(=O)CSC)c1 + ClCl -> COC(=O)c1cccc(NC(=O)C(Cl)SC)c1 + Cl", "type": "chlorination of a saturated carbon", "delta_h_kcal_per_mol": -24.9}
{"reaction": "COC(=O)c1cccc(NC(=O)CSC)c1 + ClCl -> COC(=O)c1cccc(NC(=O)CSCCl)c1 + Cl", "type": "chlorination of a saturated carbon", "delta_h_kcal_per_mol": -25.8}
{"reaction": "COC(=O)c1cccc(NC(=O)CSC)c1 + C -> COC=O + CSCC(=O)Nc1cccc(C)c1", "type": "exchange of groups with methane", "delta_h_kcal_per_mol": 10.0}
{"reaction": "COC(=O)c1cccc(NC(=O)CSC)c1 + O[N+](=O)[O-] -> COC(=O)c1cc(NC(=O)CSC)cc([N+](=O)[O-])c1 + O", "type": "nitration of the aromatic ring with nitric acid", "delta_h_kcal_per_mol": -29.0}
{"reaction": "COC(=O)c1cccc(NC(=O)CSC)c1 + ClCl -> COC(=O)c1cc(Cl)cc(NC(=O)CSC)c1 + Cl", "type": "chlorination of the aromatic ring", "delta_h_kcal_per_mol": -28.8}